A relaxed molecule: calculated positions (Å); atoms in the order of the SMILES, hydrogens last

## C#CCNC(=O)N[N+](=O)[O-]

15
C#CCNC(=O)N[N+](=O)[O-]
C -1.166 0.770 3.251
C -0.530 1.008 2.256
C 0.242 1.274 1.047
N 0.021 0.212 0.078
C 0.564 0.332 -1.137
O 1.221 1.273 -1.527
N 0.322 -0.708 -2.076
N -0.078 -2.002 -1.827
O -0.638 -2.244 -0.769
O 0.139 -2.791 -2.723
H -1.727 0.571 4.129
H -0.055 2.227 0.611
H 1.302 1.348 1.288
H -0.493 -0.618 0.318
H 0.875 -0.652 -2.918

Bonds of each atom but hydrogen, with their lengths:
C1: C2 1.205, H11 1.061
C2: C1 1.205, C3 1.459
C3: C2 1.459, N4 1.455, H12 1.089, H13 1.090
N4: C3 1.455, C5 1.336, H14 1.005
C5: N4 1.336, O6 1.212, N7 1.422
O6: C5 1.212
N7: C5 1.422, N8 1.377, H15 1.009
N8: N7 1.377, O9 1.221, O10 1.213
O9: N8 1.221
O10: N8 1.213

Angles: C1–C2–C3 179°, C2–C3–N4 110°, C3–N4–C5 119°, N4–C5–O6 126°, N4–C5–N7 118°, O6–C5–N7 117°, C5–N7–N8 128°, N7–N8–O9 118°, N7–N8–O10 115°, O9–N8–O10 126°